Bond strengths (calculated, isolated molecules, 298.15 K, ±2 kJ/mol)

**[N-]=[N+]=NC(=O)c1ccc(C(=O)O)cc1**

bond: radicals formed, bond dissociation enthalpy (kJ/mol)
- C-N: [N]=[N+]=[N-] + O=[C]c1ccc(C(=O)O)cc1, 331.8
- C-C: [N-]=[N+]=N[C]=O + O=C(O)c1cc[c]cc1, 433.6
- C-C: [N-]=[N+]=NC(=O)c1cc[c]cc1 + O=[C]O, 443.7
- C-O: [N-]=[N+]=NC(=O)c1ccc([C]=O)cc1 + [OH] (hydroxyl radical), 460.4
- C-H: [N-]=[N+]=NC(=O)c1[c]cc(C(=O)O)cc1 + [H] (hydrogen atom), 482.3
- C-H: [N-]=[N+]=NC(=O)c1c[c]c(C(=O)O)cc1 + [H] (hydrogen atom), 478.2
- O-H: [N-]=[N+]=NC(=O)c1ccc(C([O])=O)cc1 + [H] (hydrogen atom), 460.6

**CCc1cccc2ccc(C(C)C)cc12**

- C-C: [CH3] (methyl radical) + [CH2]c1cccc2ccc(C(C)C)cc12, 318.9
- C-C: [CH2]C (ethyl radical) + CC(C)c1ccc2ccc[c]c2c1, 426.8
- C-C: CCc1cccc2cc[c]cc12 + C[CH]C (isopropyl radical), 422.9
- C-C: C[CH]c1ccc2cccc(CC)c2c1 + [CH3] (methyl radical), 317.9
- C-H: [CH2]Cc1cccc2ccc(C(C)C)cc12 + [H] (hydrogen atom), 423.6
- C-H: C[CH]c1cccc2ccc(C(C)C)cc12 + [H] (hydrogen atom), 362.7
- C-H: CCc1[c]ccc2ccc(C(C)C)cc12 + [H] (hydrogen atom), 469.7
- C-H: CCc1c[c]cc2ccc(C(C)C)cc12 + [H] (hydrogen atom), 471.2
- C-H: CCc1cc[c]c2ccc(C(C)C)cc12 + [H] (hydrogen atom), 473.4
- C-H: CCc1cccc2[c]cc(C(C)C)cc12 + [H] (hydrogen atom), 471.4
- C-H: CCc1cccc2c[c]c(C(C)C)cc12 + [H] (hydrogen atom), 468.7
- C-H: CCc1cccc2ccc([C](C)C)cc12 + [H] (hydrogen atom), 360.4
- C-H: [CH2]C(C)c1ccc2cccc(CC)c2c1 + [H] (hydrogen atom), 424.9
- C-H: CCc1cccc2ccc(C(C)C)[c]c12 + [H] (hydrogen atom), 466.4

**CC(C)(C)c1ccc([N+](=O)[O-])nc1**

- C-C: [CH3] (methyl radical) + C[C](C)c1ccc([N+](=O)[O-])nc1, 314.4
- C-C: C[C](C)C (tert-butyl radical) + O=[N+]([O-])c1cc[c]cn1, 422.4
- C-H: [CH2]C(C)(C)c1ccc([N+](=O)[O-])nc1 + [H] (hydrogen atom), 429.0
- C-H: CC(C)(C)c1[c]cc([N+](=O)[O-])nc1 + [H] (hydrogen atom), 467.7
- C-H: CC(C)(C)c1c[c]c([N+](=O)[O-])nc1 + [H] (hydrogen atom), 480.4
- C-H: CC(C)(C)c1[c]nc([N+](=O)[O-])cc1 + [H] (hydrogen atom), 449.4
- C-N: CC(C)(C)c1cc[c]nc1 + O=[N+][O-], 280.8